Vibrations, computed (isolated molecules, harmonic):

c1ccc2c(c1)C[C@@H]1CCN[C@H]21, C11H13N

Frequencies (harmonic, cm-1): 47, 102, 158, 245, 291, 361, 422, 467, 505, 530, 576, 616, 656, 724, 746, 757, 800, 831, 842, 863, 879, 914, 923, 956, 966, 985, 1000, 1001, 1042, 1074, 1095, 1110, 1128, 1168, 1181, 1184, 1203, 1220, 1239, 1246, 1276, 1298, 1320, 1326, 1339, 1354, 1360, 1378, 1462, 1488, 1496, 1500, 1512, 1518, 1634, 1655, 3033, 3052, 3058, 3060, 3079, 3085, 3101, 3121, 3173, 3182, 3192, 3203, 3504
Zero-point energy: 5.940 eV
Entropy at 298.15 K (vibrations below 60 cm^-1 counted as 60): 391.2 J/(mol K)
Rotational constants (GHz): 1.872, 0.827, 0.670

c1ccc2c(c1)C[C@@H]1NCN[C@@H]21, C10H12N2

Frequencies (harmonic, cm-1): 99, 144, 170, 217, 281, 361, 407, 446, 478, 512, 557, 623, 663, 703, 738, 758, 799, 827, 838, 887, 914, 931, 957, 966, 989, 1000, 1025, 1040, 1066, 1090, 1134, 1147, 1163, 1165, 1175, 1201, 1223, 1255, 1266, 1283, 1324, 1342, 1356, 1365, 1378, 1387, 1452, 1471, 1491, 1493, 1503, 1525, 1624, 1663, 2958, 3002, 3024, 3068, 3113, 3115, 3176, 3184, 3194, 3205, 3498, 3499
Zero-point energy: 5.636 eV
Entropy at 298.15 K (vibrations below 60 cm^-1 counted as 60): 385.7 J/(mol K)
Rotational constants (GHz): 2.375, 0.693, 0.553